Calculated bond dissociation enthalpies (isolated molecules, 298.15 K, machine-learned potential, ±0.5 kcal/mol)

O=CC1CC(=O)N(O)C1:

bond	radicals formed	bond dissociation enthalpy (kcal/mol)
C-H	O=CC1[CH]C(=O)N(O)C1 + hydrogen atom, [H]	95.3
C-H	O=CC1[CH]N(O)C(=O)C1 + hydrogen atom, [H]	93.1
C-H	O=[C]C1CC(=O)N(O)C1 + hydrogen atom, [H]	90.0
C-H	O=C[C]1CC(=O)N(O)C1 + hydrogen atom, [H]	88.7
C-C	formyl radical, [CH]=O + O=C1C[CH]CN1O	80.9
O-H	[O]N1CC(C=O)CC1=O + hydrogen atom, [H]	80.8
N-O	O=CC1C[N]C(=O)C1 + hydroxyl radical, [OH]	69.8

O=CC1CC(=O)N(S)C1:

bond	radicals formed	bond dissociation enthalpy (kcal/mol)
C-H	O=CC1[CH]C(=O)N(S)C1 + hydrogen atom, [H]	95.8
C-H	O=CC1[CH]N(S)C(=O)C1 + hydrogen atom, [H]	94.2
C-H	O=[C]C1CC(=O)N(S)C1 + hydrogen atom, [H]	90.3
C-H	O=C[C]1CC(=O)N(S)C1 + hydrogen atom, [H]	89.1
C-C	formyl radical, [CH]=O + O=C1C[CH]CN1S	80.4
S-H	O=CC1CC(=O)N([S])C1 + hydrogen atom, [H]	75.4
N-S	O=CC1C[N]C(=O)C1 + sulfanyl radical, [SH]	71.1

O=CN1CC(S)CC1=O:

bond	radicals formed	bond dissociation enthalpy (kcal/mol)
C-N	formyl radical, [CH]=O + O=C1CC(S)C[N]1	100.8
C-H	O=[C]N1CC(S)CC1=O + hydrogen atom, [H]	97.2
C-H	O=CN1[CH]C(S)CC1=O + hydrogen atom, [H]	94.6
C-H	O=CN1CC(S)[CH]C1=O + hydrogen atom, [H]	94.3
C-H	O=CN1C[C](S)CC1=O + hydrogen atom, [H]	92.2
S-H	O=CN1CC([S])CC1=O + hydrogen atom, [H]	87.9
C-S	O=CN1C[CH]CC1=O + sulfanyl radical, [SH]	71.5

C=CC1=CC(=O)OC1=O:

bond	radicals formed	bond dissociation enthalpy (kcal/mol)
C-C	vinyl radical, [CH]=C + O=C1[C]=CC(=O)O1	125.3
C-H	C=CC1=[C]C(=O)OC1=O + hydrogen atom, [H]	119.1
C-H	[CH]=CC1=CC(=O)OC1=O + hydrogen atom, [H]	112.3
C-H	C=[C]C1=CC(=O)OC1=O + hydrogen atom, [H]	100.3

CCC1=CC(=O)OC1=O:

bond	radicals formed	bond dissociation enthalpy (kcal/mol)
C-H	CCC1=[C]C(=O)OC1=O + hydrogen atom, [H]	118.8
C-C	ethyl radical, [CH2]C + O=C1[C]=CC(=O)O1	112.5
C-H	[CH2]CC1=CC(=O)OC1=O + hydrogen atom, [H]	102.3
C-H	C[CH]C1=CC(=O)OC1=O + hydrogen atom, [H]	83.8
C-C	methyl radical, [CH3] + [CH2]C1=CC(=O)OC1=O	76.3

COC1=CC(=O)OC1=O:

bond	radicals formed	bond dissociation enthalpy (kcal/mol)
C-H	COC1=[C]C(=O)OC1=O + hydrogen atom, [H]	120.2
C-O	methoxy radical, C[O] + O=C1[C]=CC(=O)O1	110.8
C-H	[CH2]OC1=CC(=O)OC1=O + hydrogen atom, [H]	100.2
C-O	methyl radical, [CH3] + [O]C1=CC(=O)OC1=O	72.8

N#CC1=CC(=O)OC1=O:

bond	radicals formed	bond dissociation enthalpy (kcal/mol)
C-C	[C]#N + O=C1[C]=CC(=O)O1	132.7
C-H	N#CC1=[C]C(=O)OC1=O + hydrogen atom, [H]	120.5

NCC1=CC(=O)OC1=O:

bond	radicals formed	bond dissociation enthalpy (kcal/mol)
C-H	NCC1=[C]C(=O)OC1=O + hydrogen atom, [H]	119.1
C-C	[CH2]N + O=C1[C]=CC(=O)O1	105.1
N-H	[NH]CC1=CC(=O)OC1=O + hydrogen atom, [H]	100.5
C-N	amino radical, [NH2] + [CH2]C1=CC(=O)OC1=O	71.5
C-H	N[CH]C1=CC(=O)OC1=O + hydrogen atom, [H]	68.1